Enthalpies of homolysis (calculated, isolated molecules, 298.15 K, ±0.5 kcal/mol):

**CC(=O)NCC#CCS**

bond: radicals formed; enthalpy of homolysis (kcal/mol)
C-C: methyl radical, [CH3] + O=[C]NCC#CCS; 88.7
C-N: acetyl radical, C[C]=O + [NH]CC#CCS; 96.4
C-N: CC([NH])=O + [CH2]C#CCS; 82.1
C-C: [CH2]NC(C)=O + [C]#CCS; 116.6
C-C: [C]#CCNC(C)=O + [CH2]S; 117.2
C-S: [CH2]C#CCNC(C)=O + sulfanyl radical, [SH]; 61.8
C-H: [CH2]C(=O)NCC#CCS + hydrogen atom, [H]; 98.6
N-H: CC(=O)[N]CC#CCS + hydrogen atom, [H]; 108.4
C-H: CC(=O)N[CH]C#CCS + hydrogen atom, [H]; 81.7
C-H: CC(=O)NCC#C[CH]S + hydrogen atom, [H]; 83.6
S-H: CC(=O)NCC#CC[S] + hydrogen atom, [H]; 87.6

**CC(=O)NCC#CCS(C)(=O)=O**

C-C: methyl radical, [CH3] + CS(=O)(=O)CC#CCN[C]=O; 90.8
C-N: acetyl radical, C[C]=O + CS(=O)(=O)CC#CC[NH]; 99.0
C-N: CC([NH])=O + [CH2]C#CCS(C)(=O)=O; 84.8
C-C: [CH2]NC(C)=O + [C]#CCS(C)(=O)=O; 120.2
C-C: [C]#CCNC(C)=O + [CH2]S(C)(=O)=O; 129.0
C-S: [CH2]C#CCNC(C)=O + C[S](=O)=O; 61.7
C-S: CC(=O)NCC#CC[S](=O)=O + methyl radical, [CH3]; 75.2
C-H: [CH2]C(=O)NCC#CCS(C)(=O)=O + hydrogen atom, [H]; 99.1
N-H: CC(=O)[N]CC#CCS(C)(=O)=O + hydrogen atom, [H]; 107.9
C-H: CC(=O)N[CH]C#CCS(C)(=O)=O + hydrogen atom, [H]; 83.9
C-H: CC(=O)NCC#C[CH]S(C)(=O)=O + hydrogen atom, [H]; 91.0
C-H: [CH2]S(=O)(=O)CC#CCNC(C)=O + hydrogen atom, [H]; 104.6

**CC(=O)OCC#CCC(=O)O**

C-C: methyl radical, [CH3] + O=[C]OCC#CCC(=O)O; 95.3
C-O: acetyl radical, C[C]=O + [O]CC#CCC(=O)O; 100.5
C-O: CC([O])=O + [CH2]C#CCC(=O)O; 75.3
C-C: [CH2]OC(C)=O + [C]#CCC(=O)O; 122.4
C-C: [C]#CCOC(C)=O + [CH2]C(=O)O; 119.7
C-C: [CH2]C#CCOC(C)=O + O=[C]O; 79.7
C-O: CC(=O)OCC#CC[C]=O + hydroxyl radical, [OH]; 109.7
C-H: [CH2]C(=O)OCC#CCC(=O)O + hydrogen atom, [H]; 98.5
C-H: CC(=O)O[CH]C#CCC(=O)O + hydrogen atom, [H]; 88.1
C-H: CC(=O)OCC#C[CH]C(=O)O + hydrogen atom, [H]; 85.9
O-H: CC(=O)OCC#CCC([O])=O + hydrogen atom, [H]; 110.4

**CC(=O)OCC#CCC(C)C**

C-C: methyl radical, [CH3] + CC(C)CC#CCO[C]=O; 94.3
C-O: acetyl radical, C[C]=O + CC(C)CC#CC[O]; 99.9
C-O: CC([O])=O + [CH2]C#CCC(C)C; 74.5
C-C: [CH2]OC(C)=O + [C]#CCC(C)C; 121.0
C-C: [C]#CCOC(C)=O + [CH2]C(C)C; 126.4
C-C: [CH2]C#CCOC(C)=O + isopropyl radical, C[CH]C; 77.7
C-C: C[CH]CC#CCOC(C)=O + methyl radical, [CH3]; 89.9
C-H: [CH2]C(=O)OCC#CCC(C)C + hydrogen atom, [H]; 98.2
C-H: CC(=O)O[CH]C#CCC(C)C + hydrogen atom, [H]; 87.1
C-H: CC(=O)OCC#C[CH]C(C)C + hydrogen atom, [H]; 89.8
C-H: C[C](C)CC#CCOC(C)=O + hydrogen atom, [H]; 97.9
C-H: [CH2]C(C)CC#CCOC(C)=O + hydrogen atom, [H]; 102.1

**CC(=O)OCC#CCC(N)=O**

C-C: methyl radical, [CH3] + NC(=O)CC#CCO[C]=O; 95.5
C-O: acetyl radical, C[C]=O + NC(=O)CC#CC[O]; 102.3
C-O: CC([O])=O + [CH2]C#CCC(N)=O; 77.1
C-C: [CH2]OC(C)=O + [C]#CCC(N)=O; 124.1
C-C: [C]#CCOC(C)=O + [CH2]C(N)=O; 125.2
C-C: [CH2]C#CCOC(C)=O + N[C]=O; 79.3
C-N: CC(=O)OCC#CC[C]=O + amino radical, [NH2]; 104.1
C-H: [CH2]C(=O)OCC#CCC(N)=O + hydrogen atom, [H]; 98.6
C-H: CC(=O)O[CH]C#CCC(N)=O + hydrogen atom, [H]; 89.6
C-H: CC(=O)OCC#C[CH]C(N)=O + hydrogen atom, [H]; 86.9
N-H: CC(=O)OCC#CCC([NH])=O + hydrogen atom, [H]; 115.9

**CC(=O)OCC#CCC1CC1**

C-C: methyl radical, [CH3] + O=[C]OCC#CCC1CC1; 94.3
C-O: acetyl radical, C[C]=O + [O]CC#CCC1CC1; 100.2
C-O: CC([O])=O + [CH2]C#CCC1CC1; 74.8
C-C: [CH2]OC(C)=O + [C]#CCC1CC1; 121.4
C-C: [C]#CCOC(C)=O + [CH2]C1CC1; 123.1
C-C: [CH2]C#CCOC(C)=O + [CH]1CC1; 87.9
C-H: [CH2]C(=O)OCC#CCC1CC1 + hydrogen atom, [H]; 98.5
C-H: CC(=O)O[CH]C#CCC1CC1 + hydrogen atom, [H]; 87.5
C-H: CC(=O)OCC#C[CH]C1CC1 + hydrogen atom, [H]; 85.9
C-H: CC(=O)OCC#CC[C]1CC1 + hydrogen atom, [H]; 107.0
C-H: CC(=O)OCC#CCC1[CH]C1 + hydrogen atom, [H]; 108.8

**CC(=O)OCC#CCC=O**

C-C: methyl radical, [CH3] + O=[C]OCC#CCC=O; 94.8
C-O: acetyl radical, C[C]=O + [O]CC#CCC=O; 100.1
C-O: CC([O])=O + [CH2]C#CCC=O; 74.6
C-C: [CH2]OC(C)=O + [C]#CCC=O; 121.6
C-C: [C]#CCOC(C)=O + [CH2]C=O; 117.1
C-C: [CH2]C#CCOC(C)=O + formyl radical, [CH]=O; 71.1
C-H: [CH2]C(=O)OCC#CCC=O + hydrogen atom, [H]; 98.6
C-H: CC(=O)O[CH]C#CCC=O + hydrogen atom, [H]; 87.5
C-H: CC(=O)OCC#C[CH]C=O + hydrogen atom, [H]; 83.1
C-H: CC(=O)OCC#CC[C]=O + hydrogen atom, [H]; 90.4

**CC(=O)OCC#CCCN**

C-C: methyl radical, [CH3] + NCCC#CCO[C]=O; 94.3
C-O: acetyl radical, C[C]=O + NCCC#CC[O]; 100.5
C-O: CC([O])=O + [CH2]C#CCCN; 75.2
C-C: [CH2]OC(C)=O + [C]#CCCN; 121.5
C-C: [C]#CCOC(C)=O + [CH2]CN; 127.3
C-C: [CH2]C#CCOC(C)=O + [CH2]N; 72.9
C-N: [CH2]CC#CCOC(C)=O + amino radical, [NH2]; 88.0
C-H: [CH2]C(=O)OCC#CCCN + hydrogen atom, [H]; 99.3
C-H: CC(=O)O[CH]C#CCCN + hydrogen atom, [H]; 87.9
C-H: CC(=O)OCC#C[CH]CN + hydrogen atom, [H]; 89.9
C-H: CC(=O)OCC#CC[CH]N + hydrogen atom, [H]; 93.2
N-H: CC(=O)OCC#CCC[NH] + hydrogen atom, [H]; 101.1